Geometry and vibrations of CC(C)CN(C)C(=O)CCCO, C9H19NO2, calculated (isolated molecules, Å, at the energy minimum)

Vibrational wavenumbers, cm⁻¹: 29, 56, 66, 99, 103, 133, 161, 183, 213, 230, 267, 277, 304, 331, 358, 404, 416, 440, 508, 530, 606, 637, 731, 744, 824, 838, 875, 899, 933, 951, 972, 979, 1025, 1051, 1085, 1109, 1126, 1149, 1165, 1167, 1206, 1209, 1233, 1262, 1294, 1330, 1345, 1353, 1377, 1388, 1399, 1411, 1414, 1423, 1451, 1457, 1472, 1483, 1495, 1495, 1499, 1506, 1511, 1513, 1520, 1522, 1550, 1681, 3003, 3020, 3026, 3029, 3032, 3038, 3061, 3079, 3086, 3094, 3097, 3099, 3100, 3106, 3110, 3117, 3132, 3178, 3701
Zero-point energy: 735.0 kJ/mol
Entropy at 298.15 K (vibrations below 60 cm^-1 counted as 60): 495.8 J/(mol K)
Rotational constants (GHz): 1.325, 0.569, 0.510

31
CC(C)CN(C)C(=O)CCCO
C -0.3503 -1.7180 -1.7099
O -1.3755 0.2254 3.3399
C 1.0131 1.2004 2.0111
H 0.2403 -1.8599 -0.8044
H 1.5837 -0.8913 2.2041
H -0.4720 -1.5755 3.4752
C -0.4600 -0.7108 2.8131
N 0.7288 0.7804 -0.4182
H 2.6043 0.2609 0.3605
H -1.0605 -2.5420 -1.7728
H -1.3179 -0.2369 -3.8482
H -1.5482 0.8605 2.6312
H -0.6889 1.7255 -1.6037
H -2.6629 -1.0290 -3.0301
O -1.0075 1.5178 0.8038
C 2.1141 0.3939 -0.5963
H 2.6576 1.1469 -1.1703
C -1.9379 -0.2202 -2.9490
C 0.9593 -0.1581 2.7225
C -0.1171 0.7982 -1.6066
C -1.0804 -0.3822 -1.7012
H -1.7261 -0.3367 -0.8223
H 1.3667 -0.0331 3.7261
H 0.5537 1.9497 2.6513
C 0.1812 1.1950 0.7472
H 2.0436 1.5029 1.8369
H 0.5460 0.8040 -2.4750
H -0.7871 -1.0497 1.8239
H 0.3180 -1.7895 -2.5717
H 2.1658 -0.5511 -1.1348
H -2.4841 0.7226 -2.9323